**Computed isomers (gas phase, 298.15 K)**

**C12H18BrClO5 (±1.2 kJ/mol)**

{"isomer": "CC(C)(C)[C@H]1[C@H](C(=O)O)[C@@H](CO)[C@@](Br)(C(=O)O)[C@@H]1Cl", "relative_enthalpy_kj_per_mol": 0.0}
{"isomer": "CC(C)(C)[C@H]1[C@H](C(=O)O)[C@H](CO)[C@@](Br)(C(=O)O)[C@H]1Cl", "relative_enthalpy_kj_per_mol": 6.0}
{"isomer": "CC(C)(C)[C@H]1[C@H](C(=O)O)[C@H](CO)[C@](Br)(C(=O)O)[C@@H]1Cl", "relative_enthalpy_kj_per_mol": 7.2}
{"isomer": "CC(C)(C)[C@H]1[C@H](C(=O)O)[C@H](CO)[C@](Br)(C(=O)O)[C@H]1Cl", "relative_enthalpy_kj_per_mol": 12.7}

**C17H20ClN3O2 (±4 kJ/mol)**

{"isomer": "C#Cc1c(CCO)cccc1[C@H](Cl)C[C@@H](CC)n1ncnc1O", "relative_enthalpy_kj_per_mol": 0.0}
{"isomer": "CC(=O)[C@]1(C(C)C)Cc2nn[nH]c2[C@@H]1COc1cccc(Cl)c1", "relative_enthalpy_kj_per_mol": 16.0}
{"isomer": "C#Cc1cc([C@H](C#C)[C@@]2(CO)CC[C@](Cl)(/C=N/O)CC2)[nH]c1N", "relative_enthalpy_kj_per_mol": 327.5}

**C7H14N4O2S2 (±3 kJ/mol)**

{"isomer": "CN(C(C)(C)C)S(=O)(=O)c1nc(N)ns1", "relative_enthalpy_kj_per_mol": 0.0}
{"isomer": "CC(C)(C)[C@H](Sc1nn[nH]n1)S(C)(=O)=O", "relative_enthalpy_kj_per_mol": 117.2}